**Effects of one substituent (calculated, isolated molecules, 298.15 K, ±2 kJ/mol)**

Bond dissociation enthalpy

substituent,molecule,product,bond dissociation enthalpy (kJ/mol)
tert-butyl,CC(=O)CC(C)CC(C)(C)C,CC(=O)[CH]C(C)CC(C)(C)C + [H],378.8
formyl,CC(=O)CC(C)CC=O,CC(=O)[CH]C(C)CC=O + [H],383.8
hydroxy,CC(=O)CC(C)CO,CC(=O)[CH]C(C)CO + [H],384.8
phenyl,CC(=O)CC(C)Cc1ccccc1,CC(=O)[CH]C(C)Cc1ccccc1 + [H],385.6
acetamido,CC(=O)CC(C)CNC(C)=O,CC(=O)[CH]C(C)CNC(C)=O + [H],387.8
ethynyl,C#CCC(C)CC(C)=O,C#CCC(C)[CH]C(C)=O + [H],389.3
cyano,CC(=O)CC(C)CC#N,CC(=O)[CH]C(C)CC#N + [H],390.8
methoxycarbonyl,COC(=O)CC(C)CC(C)=O,COC(=O)CC(C)[CH]C(C)=O + [H],392.5

substituent,molecule,product,bond dissociation enthalpy (kJ/mol)
cyclobutyl,COP(=O)(CC1CCC1)OC,[CH2]OP(=O)(CC1CCC1)OC + [H],411.3
mercapto,COP(=O)(CS)OC,[CH2]OP(=O)(CS)OC + [H],412.0
4-cyanophenyl,COP(=O)(Cc1ccc(C#N)cc1)OC,[CH2]OP(=O)(Cc1ccc(C#N)cc1)OC + [H],416.3
methyl,CCP(=O)(OC)OC,[CH2]OP(=O)(CC)OC + [H],417.1
isopropenyl,C=C(C)CP(=O)(OC)OC,[CH2]OP(=O)(CC(=C)C)OC + [H],417.4
hydroxymethyl,COP(=O)(CCO)OC,[CH2]OP(=O)(CCO)OC + [H],418.8
methylsulfinyl,COP(=O)(CS(C)=O)OC,[CH2]OP(=O)(CS(C)=O)OC + [H],419.0
acetyl,COP(=O)(CC(C)=O)OC,[CH2]OP(=O)(CC(C)=O)OC + [H],419.2

Proton affinity

substituent,molecule,product,proton affinity (kJ/mol)
chloro,O=C(COO)OCCl,O=C(COO)[OH+]CCl,742.3
H,COC(=O)COO,C[OH+]C(=O)COO,753.1
methyl,CCOC(=O)COO,CC[OH+]C(=O)COO,767.0
vinyl,C=CCOC(=O)COO,C=CC[OH+]C(=O)COO,772.7
methoxycarbonyl,COC(=O)COC(=O)COO,COC(=O)C[OH+]C(=O)COO,776.0
acetyl,CC(=O)COC(=O)COO,CC(=O)C[OH+]C(=O)COO,781.4